## Computed geometry (gas phase, Å, at the energy minimum)

### c1cc(OC[C@@H]2CCC[C@@H]3OCO[C@@H]4CCC[C@@]234)cnn1, C16H22N2O3

43
c1cc(OC[C@@H]2CCC[C@@H]3OCO[C@@H]4CCC[C@@]234)cnn1
H 1.98 1.07 -1.53
H 3.82 -3.85 3.85
H -1.92 -0.47 -3.24
C -0.56 2.75 -0.91
C -2.13 0.67 -0.91
H -2.77 0.46 2.48
H 1.17 -0.87 -0.49
O -2.03 -0.73 -1.21
H -1.33 3.17 -1.56
O 1.32 -0.91 1.57
H -2.07 -0.80 1.49
H -3.90 0.30 0.23
H -3.16 1.87 0.50
C 0.85 2.96 -1.54
N 2.34 -4.37 1.02
H 2.79 -1.57 3.59
C 2.65 -2.35 2.85
C -2.19 0.28 1.57
C 1.77 -3.18 0.82
H 1.69 1.69 -3.15
C -2.94 0.81 0.36
C 1.89 -2.12 1.72
C 0.54 -0.70 0.38
C -1.38 -0.97 -2.43
H 0.93 1.35 0.54
H 1.57 3.27 -0.78
C 1.26 1.60 -2.16
C -0.83 0.96 1.68
H -1.36 -2.04 -2.57
H 1.20 -3.10 -0.09
C -0.71 1.23 -0.83
H -0.29 0.60 2.56
H 0.83 3.74 -2.29
C -0.06 0.87 -2.17
N 3.07 -4.59 2.10
C 3.22 -3.60 2.99
O -0.04 -0.52 -2.43
H -0.28 -1.42 0.35
H -0.65 3.25 0.05
C 0.04 0.73 0.44
H -2.66 1.16 -1.74
H -0.98 2.03 1.82
H -0.69 1.34 -2.94

Rotational constants (GHz): 0.556, 0.190, 0.186

### c1cc(OC[C@@H]2CCC[C@@H]3OCO[C@@H]4CCC[C@]234)cnn1, C16H22N2O3

43
c1cc(OC[C@@H]2CCC[C@@H]3OCO[C@@H]4CCC[C@]234)cnn1
H 1.11 0.30 2.66
H -3.61 2.32 -0.82
C 0.04 0.08 2.66
H 3.27 -1.40 0.39
H 0.37 1.54 -2.22
H -0.51 -2.02 2.98
C -1.39 -1.22 1.21
C 3.81 -0.59 -2.85
H -0.78 -0.50 -1.45
H -0.31 0.22 3.68
H -1.58 1.46 2.22
H -2.05 1.51 -2.52
H -1.56 3.13 -2.07
H 1.58 0.21 0.32
H -4.51 -0.87 2.17
C 5.05 -1.67 -0.80
H -1.48 -2.03 0.47
H -2.90 -0.06 -0.81
C -0.23 -1.35 2.17
C -2.62 0.62 0.01
H 0.64 -1.78 1.69
C 1.07 -0.36 -0.46
H -3.93 -1.45 0.57
C -2.60 2.04 -0.52
C 3.08 -0.70 -1.65
C -0.73 1.03 1.71
C -1.25 0.17 0.54
H 1.05 -1.41 -0.18
H 3.34 -0.15 -3.72
N 5.70 -1.55 -1.94
H -0.10 1.85 1.37
C -3.71 -0.81 1.44
C -0.33 0.17 -0.71
H 5.62 -2.12 0.00
O -3.62 0.52 1.01
N 5.06 -0.99 -2.98
O 1.81 -0.24 -1.68
H -2.29 2.72 0.27
C 3.73 -1.27 -0.58
C -0.26 1.57 -1.33
O -2.54 -1.24 2.06
C -1.64 2.11 -1.70
H 0.22 2.26 -0.63

Rotational constants (GHz): 0.678, 0.165, 0.143